## Proton affinities (computed, gas phase, 298.15 K, ±0.6 kcal/mol)

### CC(=O)OCCC(CC=O)Cc1ccccc1

| ion formed | atom | proton affinity (kcal/mol) |
| --- | --- | --- |
| CC(=[OH+])OCCC(CC=O)Cc1ccccc1 | O | 208.7 |

### C=CS(=O)(=O)CCOC

| ion formed | atom | proton affinity (kcal/mol) |
| --- | --- | --- |
| C=CS(=O)(=[OH+])CCOC | O | 205.6 |
| C=CS(=O)(=O)CC[OH+]C | O | 205.0 |